## Proton affinities, computed (gas phase, 298.15 K, from a machine-learned potential, ±0.4 kcal/mol)

### C=CC(=O)CC(=C)C

| ion formed | atom | proton affinity (kcal/mol) |
| --- | --- | --- |
| C=CC(=[OH+])CC(=C)C | O | 206.2 |

### C=CC(=O)CCC

| ion formed | atom | proton affinity (kcal/mol) |
| --- | --- | --- |
| C=CC(=[OH+])CCC | O | 202.3 |

### C=CC(=O)CCF

| ion formed | atom | proton affinity (kcal/mol) |
| --- | --- | --- |
| C=CC(=[OH+])CCF | O | 200.5 |

### C=CC(=O)CN(C)C

| ion formed | atom | proton affinity (kcal/mol) |
| --- | --- | --- |
| C=CC(=O)C[NH+](C)C | N | 230.8 |

### C=CC(=O)CO

| ion formed | atom | proton affinity (kcal/mol) |
| --- | --- | --- |
| C=CC(=[OH+])CO | O | 192.7 |

### C=CC(=O)CSC

| ion formed | atom | proton affinity (kcal/mol) |
| --- | --- | --- |
| C=CC(=[OH+])CSC | O | 205.0 |
| C=CC(=O)C[SH+]C | S | 202.5 |